Reaction enthalpies from bond strengths (calculated, gas phase, 298.15 K, bond dissociation enthalpies in kcal/mol, machine-learned potential, ±0.6 kcal/mol)

C=CC1CCC(C(F)(F)F)CC1 + N (ammonia) -> NF + C=CC1CCC(C(F)F)CC1
Broken: F-C in C=CC1CCC(C(F)(F)F)CC1 128.0, N-H in N (ammonia) 107.2
Formed: F-N in NF 69.7, C-H in C=CC1CCC(C(F)F)CC1 101.1
ΔH = 235.2 - 170.8 = 64.4 kcal/mol